## Calculated deprotonation enthalpies (isolated molecules, 298.15 K, ±0.5 kcal/mol)

### O=C(O)c1coc(-c2ccccc2)n1

| ion formed | atom | deprotonation enthalpy (kcal/mol) |
| --- | --- | --- |
| O=C([O-])c1coc(-c2ccccc2)n1 | O | 339.2 |

### O=C(O)c1coc(C(F)(F)F)n1

| ion formed | atom | deprotonation enthalpy (kcal/mol) |
| --- | --- | --- |
| O=C([O-])c1coc(C(F)(F)F)n1 | O | 331.7 |

### O=C(O)c1coc(C2CC2)n1

| ion formed | atom | deprotonation enthalpy (kcal/mol) |
| --- | --- | --- |
| O=C([O-])c1coc(C2CC2)n1 | O | 341.9 |

### O=C(O)c1coc(CO)n1

| ion formed | atom | deprotonation enthalpy (kcal/mol) |
| --- | --- | --- |
| O=C([O-])c1coc(CO)n1 | O | 335.7 |
| O=C(O)c1coc(C[O-])n1 | O | 356.9 |

### O=C(O)c1coc(Cl)n1

| ion formed | atom | deprotonation enthalpy (kcal/mol) |
| --- | --- | --- |
| O=C([O-])c1coc(Cl)n1 | O | 335.2 |

### O=C(O)c1coc(F)n1

| ion formed | atom | deprotonation enthalpy (kcal/mol) |
| --- | --- | --- |
| O=C([O-])c1coc(F)n1 | O | 335.1 |